Reaction thermochemistry, calculated (gas phase, 298.15 K, from a machine-learned potential, ±2 kJ/mol):

reaction,type,ΔH (kJ/mol),ΔG (kJ/mol)
O=C1OC(F)CC1Br + Cl ⇌ O=C1OC(F)CC1Cl + Br,exchange of bromine for chlorine,9,9
O=C1OC(F)CC1Br + ClCl ⇌ O=C1OC(F)C(Cl)C1Br + Cl,chlorination of a saturated carbon,-107,-105
O=C1OC(F)CC1Br + N ⇌ NC1CC(F)OC1=O + Br,exchange of bromine for amino,-3,0
O=C1OC(F)CC1Br ⇌ O=C1C=CC(F)O1 + Br,loss of hydrogen bromide,54,10
CC(=O)NCOCCl + O ⇌ CC(=O)NCOCO + Cl,exchange of chlorine for hydroxyl,-9,-3
CC(=O)NCOCCl + O ⇌ CC(=O)O + NCOCCl,hydrolysis of the C(=O)-N bond,13,5
CC(=O)NCOCCl + ClCl ⇌ O=C(CCl)NCOCCl + Cl,chlorination of a saturated carbon,-106,-104
CC(=O)NCOCCl + ClCl ⇌ CC(=O)NCOC(Cl)Cl + Cl,chlorination of a saturated carbon,-111,-109
c1nncc2c1CCC2 + ClCl ⇌ ClC1CCc2cnncc21 + Cl,chlorination of a saturated carbon,-122,-120
c1nncc2c1CCC2 + ClCl ⇌ Clc1nncc2c1CCC2 + Cl,chlorination of the aromatic ring,-128,-126
c1nncc2c1CCC2 + ClCl ⇌ ClC1Cc2cnncc2C1 + Cl,chlorination of a saturated carbon,-125,-122
c1nncc2c1CCC2 + O[N+](=O)[O-] ⇌ O=[N+]([O-])c1nncc2c1CCC2 + O,nitration of the aromatic ring with nitric acid,-112,-106
C=CC(=N)CSC + C ⇌ C=CC(C)=N + CSC,exchange of groups with methane,14,6
C=CC(=N)CSC + Br ⇌ CSCC(=N)CCBr,addition of hydrogen bromide to the C=C bond,-67,-24
C=CC(=N)CSC + [H][H] ⇌ CCC(=N)CSC,hydrogenation of the C=C bond,-122,-88
C=CC(=N)CSC + ClCl ⇌ C=CC(=N)CSCCl + Cl,chlorination of a saturated carbon,-114,-110